# Bond lengths and angles (calculated, gas phase, atoms numbered as in the SMILES, hydrogens last)

## COc1ccc(CC(=O)C[C@@H](O)C(C)(C)C)cc1

{"bond": "C1-O2", "length_angstrom": 1.414}
{"bond": "O2-C3", "length_angstrom": 1.358}
{"bond": "C3:C4", "length_angstrom": 1.391}
{"bond": "C4:C5", "length_angstrom": 1.396}
{"bond": "C5:C6", "length_angstrom": 1.387}
{"bond": "C6-C7", "length_angstrom": 1.509}
{"bond": "C7-C8", "length_angstrom": 1.516}
{"bond": "C8=O9", "length_angstrom": 1.216}
{"bond": "C8-C10", "length_angstrom": 1.510}
{"bond": "C10-C11", "length_angstrom": 1.523}
{"bond": "C11-O12", "length_angstrom": 1.419}
{"bond": "C11-C13", "length_angstrom": 1.535}
{"bond": "C13-C14", "length_angstrom": 1.528}
{"bond": "C13-C15", "length_angstrom": 1.529}
{"bond": "C13-C16", "length_angstrom": 1.527}
{"bond": "C6:C17", "length_angstrom": 1.400}
{"bond": "C17:C18", "length_angstrom": 1.382}
{"bond": "C18:C3", "length_angstrom": 1.397}

{"angle": "C1-O2-C3", "value_degrees": 116.9}
{"angle": "O2-C3-C4", "value_degrees": 124.5}
{"angle": "O2-C3-C18", "value_degrees": 115.7}
{"angle": "C4-C3-C18", "value_degrees": 119.7}
{"angle": "C3-C4-C5", "value_degrees": 119.4}
{"angle": "C4-C5-C6", "value_degrees": 121.6}
{"angle": "C5-C6-C7", "value_degrees": 121.7}
{"angle": "C5-C6-C17", "value_degrees": 118.2}
{"angle": "C7-C6-C17", "value_degrees": 120.0}
{"angle": "C6-C7-C8", "value_degrees": 109.7}
{"angle": "C7-C8-O9", "value_degrees": 121.0}
{"angle": "C7-C8-C10", "value_degrees": 116.5}
{"angle": "O9-C8-C10", "value_degrees": 122.5}
{"angle": "C8-C10-C11", "value_degrees": 112.8}

## COc1ccc(CC(=O)C[C@@H](O)C(C)C)cc1

{"bond": "C1-O2", "length_angstrom": 1.414}
{"bond": "O2-C3", "length_angstrom": 1.358}
{"bond": "C3:C4", "length_angstrom": 1.398}
{"bond": "C4:C5", "length_angstrom": 1.382}
{"bond": "C5:C6", "length_angstrom": 1.400}
{"bond": "C6-C7", "length_angstrom": 1.510}
{"bond": "C7-C8", "length_angstrom": 1.514}
{"bond": "C8=O9", "length_angstrom": 1.216}
{"bond": "C8-C10", "length_angstrom": 1.510}
{"bond": "C10-C11", "length_angstrom": 1.522}
{"bond": "C11-O12", "length_angstrom": 1.419}
{"bond": "C11-C13", "length_angstrom": 1.526}
{"bond": "C13-C14", "length_angstrom": 1.525}
{"bond": "C13-C15", "length_angstrom": 1.524}
{"bond": "C6:C16", "length_angstrom": 1.387}
{"bond": "C16:C17", "length_angstrom": 1.396}
{"bond": "C17:C3", "length_angstrom": 1.390}

{"angle": "C1-O2-C3", "value_degrees": 116.9}
{"angle": "O2-C3-C4", "value_degrees": 115.7}
{"angle": "O2-C3-C17", "value_degrees": 124.5}
{"angle": "C4-C3-C17", "value_degrees": 119.7}
{"angle": "C3-C4-C5", "value_degrees": 120.1}
{"angle": "C4-C5-C6", "value_degrees": 121.0}
{"angle": "C5-C6-C7", "value_degrees": 120.0}
{"angle": "C5-C6-C16", "value_degrees": 118.3}
{"angle": "C7-C6-C16", "value_degrees": 121.7}
{"angle": "C6-C7-C8", "value_degrees": 109.7}
{"angle": "C7-C8-O9", "value_degrees": 121.0}
{"angle": "C7-C8-C10", "value_degrees": 116.8}
{"angle": "O9-C8-C10", "value_degrees": 122.2}
{"angle": "C8-C10-C11", "value_degrees": 113.0}

## COc1ccc(CC(=O)C[C@@H](O)CN)cc1

{"bond": "C1-O2", "length_angstrom": 1.415}
{"bond": "O2-C3", "length_angstrom": 1.358}
{"bond": "C3:C4", "length_angstrom": 1.396}
{"bond": "C4:C5", "length_angstrom": 1.386}
{"bond": "C5:C6", "length_angstrom": 1.397}
{"bond": "C6-C7", "length_angstrom": 1.510}
{"bond": "C7-C8", "length_angstrom": 1.518}
{"bond": "C8=O9", "length_angstrom": 1.213}
{"bond": "C8-C10", "length_angstrom": 1.511}
{"bond": "C10-C11", "length_angstrom": 1.528}
{"bond": "C11-O12", "length_angstrom": 1.414}
{"bond": "C11-C13", "length_angstrom": 1.525}
{"bond": "C13-N14", "length_angstrom": 1.466}
{"bond": "C6:C15", "length_angstrom": 1.391}
{"bond": "C15:C16", "length_angstrom": 1.393}
{"bond": "C16:C3", "length_angstrom": 1.393}

{"angle": "C1-O2-C3", "value_degrees": 116.9}
{"angle": "O2-C3-C4", "value_degrees": 115.9}
{"angle": "O2-C3-C16", "value_degrees": 124.5}
{"angle": "C4-C3-C16", "value_degrees": 119.7}
{"angle": "C3-C4-C5", "value_degrees": 120.0}
{"angle": "C4-C5-C6", "value_degrees": 121.2}
{"angle": "C5-C6-C7", "value_degrees": 121.8}
{"angle": "C5-C6-C15", "value_degrees": 118.1}
{"angle": "C7-C6-C15", "value_degrees": 120.0}
{"angle": "C6-C7-C8", "value_degrees": 108.4}
{"angle": "C7-C8-O9", "value_degrees": 121.3}
{"angle": "C7-C8-C10", "value_degrees": 116.8}
{"angle": "O9-C8-C10", "value_degrees": 121.9}
{"angle": "C8-C10-C11", "value_degrees": 113.4}

## CP(C)[C@@H](O)CC(=O)CBr

{"bond": "C1-P2", "length_angstrom": 1.833}
{"bond": "P2-C3", "length_angstrom": 1.836}
{"bond": "P2-C4", "length_angstrom": 1.855}
{"bond": "C4-O5", "length_angstrom": 1.419}
{"bond": "C4-C6", "length_angstrom": 1.522}
{"bond": "C6-C7", "length_angstrom": 1.508}
{"bond": "C7=O8", "length_angstrom": 1.213}
{"bond": "C7-C9", "length_angstrom": 1.512}
{"bond": "C9-Br10", "length_angstrom": 1.943}

{"angle": "C1-P2-C3", "value_degrees": 99.4}
{"angle": "C1-P2-C4", "value_degrees": 98.6}
{"angle": "C3-P2-C4", "value_degrees": 99.7}
{"angle": "P2-C4-O5", "value_degrees": 111.1}
{"angle": "P2-C4-C6", "value_degrees": 110.5}
{"angle": "O5-C4-C6", "value_degrees": 111.2}
{"angle": "C4-C6-C7", "value_degrees": 112.9}
{"angle": "C6-C7-O8", "value_degrees": 123.0}
{"angle": "C6-C7-C9", "value_degrees": 117.1}
{"angle": "O8-C7-C9", "value_degrees": 119.8}
{"angle": "C7-C9-Br10", "value_degrees": 108.3}